Reaction enthalpies from bond strengths (calculated, isolated molecules, 298.15 K, bond dissociation enthalpies in kcal/mol, from a machine-learned potential, ±0.6 kcal/mol)

Cc1ccc(C(C)(N)O)cc1 + F (hydrogen fluoride) → NF + Cc1ccc(C(C)O)cc1
Broken: N-C in Cc1ccc(C(C)(N)O)cc1 77.6, F-H in F (hydrogen fluoride) 136.3
Formed: N-F in NF 69.7, C-H in Cc1ccc(C(C)O)cc1 83.7
ΔH = 213.9 - 153.4 = 60.5 kcal/mol

Cc1ccc(C(N)(O)CC(C)C)cc1 + ClCl (chlorine) → Cc1ccc(C(N)(O)C(Cl)C(C)C)cc1 + Cl (hydrogen chloride)
Broken: C-H in Cc1ccc(C(N)(O)CC(C)C)cc1 98.7, Cl-Cl in ClCl (chlorine) 57.8
Formed: C-Cl in Cc1ccc(C(N)(O)C(Cl)C(C)C)cc1 86.2, H-Cl in Cl (hydrogen chloride) 103.0
ΔH = 156.5 - 189.2 = -32.7 kcal/mol